Conformers (calculated, isolated molecules, atoms numbered as in the SMILES, hydrogens last, machine-learned potential, ±0.4 kJ/mol)

c1ccc(CCCc2cccnn2)cc1

conformer	shape	energy above the lowest (kJ/mol)
1	C3-C4-C5-C6 -58°; C4-C5-C6-C7 -58°; C5-C6-C7-C8 79°; C6-C7-C8-C9 -119°	0.00
2	C3-C4-C5-C6 -97°; C4-C5-C6-C7 67°; C5-C6-C7-C8 69°; C6-C7-C8-C9 79°	0.78
3	C3-C4-C5-C6 -116°; C4-C5-C6-C7 56°; C5-C6-C7-C8 59°; C6-C7-C8-C9 -129°	0.92
4	C3-C4-C5-C6 75°; C4-C5-C6-C7 64°; C5-C6-C7-C8 178°; C6-C7-C8-C9 100°	2.98
5	C3-C4-C5-C6 94°; C4-C5-C6-C7 180°; C5-C6-C7-C8 -65°; C6-C7-C8-C9 109°	4.61

C[C@H]1CC[C@@H](Nc2cccs2)C1

conformer	shape	energy above the lowest (kJ/mol)
1	C4-C5-N6-C7 -79°; C5-N6-C7-C8 11°	0.00
2	C4-C5-N6-C7 -66°; C5-N6-C7-C8 -12°	1.75
3	C4-C5-N6-C7 -64°; C5-N6-C7-C8 157°	3.22
4	C4-C5-N6-C7 -176°; C5-N6-C7-C8 -147°	4.03

C=C[C@H]1N[C@H]2CC[C@@H](OC3CC3)[C@]12C(C)C

conformer	shape	energy above the lowest (kJ/mol)
1	C1-C2-C3-N4 134°; C7-C8-O9-C10 -162°; C8-O9-C10-C11 85°; C8-C13-C14-C15 150°	0.00
2	C1-C2-C3-N4 -5°; C7-C8-O9-C10 -158°; C8-O9-C10-C11 84°; C8-C13-C14-C15 -78°	7.30
3	C1-C2-C3-N4 135°; C7-C8-O9-C10 -77°; C8-O9-C10-C11 92°; C8-C13-C14-C15 149°	7.43
4	C1-C2-C3-N4 129°; C7-C8-O9-C10 -160°; C8-O9-C10-C11 86°; C8-C13-C14-C15 -79°	7.51

C=CCC(=O)O[C@H](C)Cc1ccc(C#N)cc1

conformer	shape	energy above the lowest (kJ/mol)
1	C1-C2-C3-C4 -129°; C2-C3-C4-O5 -40°; C3-C4-O6-C7 -177°; C4-O6-C7-C8 -137°; O6-C7-C9-C10 -58°	0.00
2	C1-C2-C3-C4 -128°; C2-C3-C4-O5 -29°; C3-C4-O6-C7 178°; C4-O6-C7-C8 -157°; O6-C7-C9-C10 -170°	0.32
3	C1-C2-C3-C4 -122°; C2-C3-C4-O5 -49°; C3-C4-O6-C7 -177°; C4-O6-C7-C8 -162°; O6-C7-C9-C10 51°	0.35
4	C1-C2-C3-C4 1°; C2-C3-C4-O5 -92°; C3-C4-O6-C7 -175°; C4-O6-C7-C8 -88°; O6-C7-C9-C10 -60°	0.43
5	C1-C2-C3-C4 131°; C2-C3-C4-O5 26°; C3-C4-O6-C7 -176°; C4-O6-C7-C8 -85°; O6-C7-C9-C10 -63°	1.55

O=P(O)(O)OCCCCC(F)(F)F

conformer	shape	energy above the lowest (kJ/mol)
1	O1-P2-O3-H14 -27°; O1-P2-O4-H15 -58°; O1-P2-O5-C6 3°; P2-O5-C6-C7 113°; O5-C6-C7-C8 -56°	0.00
2	O1-P2-O3-H14 27°; O1-P2-O4-H15 26°; O1-P2-O5-C6 50°; P2-O5-C6-C7 -167°; O5-C6-C7-C8 64°	5.79
3	O1-P2-O3-H14 43°; O1-P2-O4-H15 31°; O1-P2-O5-C6 -176°; P2-O5-C6-C7 132°; O5-C6-C7-C8 -60°	7.31
4	O1-P2-O3-H14 23°; O1-P2-O4-H15 27°; O1-P2-O5-C6 50°; P2-O5-C6-C7 177°; O5-C6-C7-C8 -64°	7.99
5	O1-P2-O3-H14 23°; O1-P2-O4-H15 179°; O1-P2-O5-C6 53°; P2-O5-C6-C7 162°; O5-C6-C7-C8 -55°	9.51

NC(=O)/N=C/C=C/OC(F)(F)F

conformer	shape	energy above the lowest (kJ/mol)
1	H13-N1-C2-O3 179°; N1-C2-N4-C5 -180°; N4-C5-C6-C7 -180°; C6-C7-O8-C9 -180°; C7-O8-C9-F10 180°	0.00
2	H13-N1-C2-O3 2°; N1-C2-N4-C5 -180°; N4-C5-C6-C7 180°; C6-C7-O8-C9 0°; C7-O8-C9-F10 61°	4.31
3	H13-N1-C2-O3 -2°; N1-C2-N4-C5 179°; N4-C5-C6-C7 1°; C6-C7-O8-C9 -180°; C7-O8-C9-F10 -180°	8.47
4	H13-N1-C2-O3 -1°; N1-C2-N4-C5 -180°; N4-C5-C6-C7 1°; C6-C7-O8-C9 0°; C7-O8-C9-F10 -61°	13.69